# Isomers (calculated, gas phase, 298.15 K)

## C6H5F2N5OS (±0.7 kcal/mol)

isomer,ΔH relative to the lowest isomer listed (kcal/mol)
FC(F)c1ocnc1SCc1nnn[nH]1,0.0
O[C@@](c1cn[nH]c1)(c1nnns1)C(F)F,3.6

## C7H12N2O2 (±0.2 kcal/mol)

isomer,ΔH relative to the lowest isomer listed (kcal/mol)
CC(=O)/C(=N/O)[C@@H]1CCCN1,0.0
CC(=O)/C(=N\O)[C@@H]1CCCN1,4.2

## C14H18S (±0.2 kcal/mol)

isomer,ΔH relative to the lowest isomer listed (kcal/mol)
C=C[C@@H](Cc1ccccc1)C[C@@H](S)C=C,0.0
C=C[C@@H](Cc1ccccc1)C[C@H](S)C=C,0.2

## C8H8F3NO (±0.2 kcal/mol)

isomer,ΔH relative to the lowest isomer listed (kcal/mol)
C=C(CO/C=C\CC#N)C(F)(F)F,0.0
C=C(CO/C=C/CC#N)C(F)(F)F,0.4